Geometry and vibrations, calculated (isolated molecules, Å, at the energy minimum):

COc1ccnc(Cl)c1C(C)=O, C8H8ClNO2:

Harmonic vibrations (cm^-1): 34, 72, 98, 125, 154, 177, 192, 204, 268, 318, 328, 405, 442, 463, 540, 586, 614, 624, 660, 781, 783, 830, 889, 978, 981, 1036, 1070, 1095, 1136, 1183, 1210, 1238, 1261, 1291, 1334, 1391, 1425, 1469, 1474, 1481, 1509, 1511, 1516, 1612, 1627, 1775, 3035, 3041, 3110, 3115, 3162, 3173, 3185, 3233
Zero-point energy: 93.3 kcal/mol
Entropy at 298.15 K (vibrations below 60 cm^-1 counted as 60): 449.7 J/(mol K)
Rotational constants (GHz): 1.113, 0.754, 0.492

20
COc1ccnc(Cl)c1C(C)=O
H -3.178 0.063 -0.428
C -0.565 -0.302 -0.037
C 1.080 1.333 0.947
C 1.366 -1.195 1.014
C 0.637 -0.077 0.639
H 1.421 2.029 -1.028
Cl 2.876 -0.950 1.827
C -0.148 -2.637 0.173
O 0.714 1.877 1.961
H -1.893 -1.846 -0.782
H 2.853 1.385 -0.232
C -0.972 -1.612 -0.273
H -0.435 -3.667 0.009
C -2.485 0.607 -1.069
H 2.225 2.989 0.245
N 1.012 -2.452 0.805
O -1.239 0.800 -0.416
C 1.957 1.988 -0.079
H -2.353 0.072 -2.010
H -2.872 1.600 -1.265

COc1ccnc(N(C)C(=O)Nc2nnon2)c1OC, C10H12N6O4:

Harmonic vibrations (cm^-1): 19, 30, 44, 50, 72, 92, 98, 117, 146, 166, 174, 191, 209, 222, 236, 276, 294, 319, 346, 365, 389, 431, 438, 464, 517, 600, 611, 640, 644, 664, 679, 717, 736, 759, 774, 803, 825, 835, 845, 932, 940, 974, 1028, 1042, 1048, 1088, 1112, 1124, 1146, 1157, 1178, 1183, 1208, 1211, 1217, 1265, 1296, 1322, 1333, 1348, 1373, 1458, 1471, 1481, 1485, 1487, 1492, 1501, 1509, 1511, 1514, 1518, 1524, 1542, 1621, 1631, 1650, 1774, 3029, 3035, 3068, 3105, 3110, 3145, 3159, 3171, 3174, 3186, 3234, 3470
Zero-point energy: 150.7 kcal/mol
Entropy at 298.15 K (vibrations below 60 cm^-1 counted as 60): 589.3 J/(mol K)
Rotational constants (GHz): 0.711, 0.180, 0.162

32
COc1ccnc(N(C)C(=O)Nc2nnon2)c1OC
H 1.919 0.870 2.963
C -0.467 1.246 -0.187
C -0.758 1.646 -1.499
N 1.324 -0.135 -0.979
C 1.013 1.033 2.385
H -2.909 1.391 1.910
C 1.017 0.233 -2.220
H -2.964 3.556 -2.877
O 2.248 -5.514 0.924
O -1.217 1.712 0.850
N 1.299 -2.223 0.740
C 1.564 -3.535 1.039
H -2.383 2.032 -3.585
H 1.042 2.008 1.912
C -2.405 0.945 1.059
C 0.601 0.373 0.025
H -1.278 3.423 -3.422
O -1.797 2.485 -1.644
H 1.613 -0.210 -3.005
C 0.012 1.132 -2.540
N 2.391 -4.280 0.368
H -0.166 1.396 -3.570
N 0.945 0.011 1.340
O 1.459 -1.533 2.917
H 0.158 0.983 3.053
N 0.900 -4.250 2.019
C 1.259 -1.270 1.753
C -2.114 2.890 -2.969
H -3.049 0.992 0.181
H -2.152 -0.093 1.280
N 1.317 -5.430 1.955
H 1.576 -1.882 -0.174

COc1ccnc(NC(=O)c2ccnc(Cl)c2)n1, C11H9ClN4O2:

Harmonic vibrations (cm^-1): 21, 30, 47, 75, 109, 124, 159, 173, 191, 220, 228, 255, 309, 319, 371, 424, 434, 457, 462, 478, 548, 610, 646, 654, 708, 715, 724, 733, 763, 795, 812, 838, 867, 873, 909, 991, 1002, 1004, 1007, 1034, 1087, 1104, 1109, 1129, 1179, 1181, 1220, 1258, 1269, 1280, 1304, 1352, 1370, 1402, 1440, 1457, 1496, 1500, 1501, 1512, 1529, 1597, 1624, 1640, 1644, 1747, 3062, 3145, 3181, 3189, 3192, 3216, 3220, 3242, 3597
Zero-point energy: 123.1 kcal/mol
Entropy at 298.15 K (vibrations below 60 cm^-1 counted as 60): 524.8 J/(mol K)
Rotational constants (GHz): 0.505, 0.315, 0.247

27
COc1ccnc(NC(=O)c2ccnc(Cl)c2)n1
C 3.062 -1.933 0.791
H 1.497 2.470 -2.183
O -2.082 -0.586 2.886
C -2.382 1.270 0.667
C -2.246 -0.014 -1.703
H 0.961 2.293 -0.488
N -2.771 1.197 -1.701
H -2.472 1.800 1.603
H 0.319 1.207 -1.735
N -0.194 -1.355 1.933
Cl -2.165 -0.821 -3.234
H 4.170 -0.834 -0.704
H 3.845 -2.644 1.014
C -1.740 -0.666 -0.585
O 2.315 0.901 -1.233
H -3.278 2.810 -0.536
C 2.176 -0.074 -0.340
N 1.919 -2.086 1.479
C 1.191 1.771 -1.414
C 0.977 -1.197 1.199
C 3.254 -0.948 -0.149
N 1.045 -0.179 0.338
C -2.837 1.823 -0.520
C -1.369 -0.632 1.905
H -0.084 -1.928 2.756
H -1.309 -1.652 -0.671
C -1.803 0.007 0.626

COc1ccnc2c(S(C)(=O)=O)c([C@H](C)[C@H]3C[C@H](O)N3)c(N)cc12, C16H21N3O4S:

Harmonic vibrations (cm^-1): 24, 40, 44, 68, 78, 91, 108, 134, 137, 156, 179, 189, 199, 217, 221, 237, 249, 265, 272, 282, 299, 306, 336, 343, 349, 361, 380, 432, 442, 468, 481, 488, 492, 509, 538, 545, 570, 588, 632, 639, 652, 699, 714, 764, 764, 768, 799, 812, 823, 831, 861, 878, 887, 892, 939, 954, 958, 980, 985, 993, 1007, 1016, 1041, 1060, 1095, 1098, 1109, 1129, 1148, 1154, 1166, 1180, 1184, 1216, 1225, 1248, 1250, 1262, 1294, 1303, 1306, 1317, 1334, 1342, 1351, 1356, 1358, 1375, 1392, 1415, 1418, 1433, 1444, 1447, 1455, 1457, 1480, 1483, 1496, 1502, 1507, 1515, 1516, 1541, 1597, 1642, 1654, 1701, 3015, 3031, 3042, 3064, 3092, 3104, 3106, 3112, 3143, 3159, 3159, 3161, 3166, 3167, 3194, 3228, 3232, 3327, 3527, 3634, 3818
Zero-point energy: 229.9 kcal/mol
Entropy at 298.15 K (vibrations below 60 cm^-1 counted as 60): 653.0 J/(mol K)
Rotational constants (GHz): 0.335, 0.164, 0.127

45
COc1ccnc2c(S(C)(=O)=O)c([C@H](C)[C@H]3C[C@H](O)N3)c(N)cc12
H 2.690 -3.321 2.816
H 4.688 0.339 0.047
C 0.282 1.565 -2.825
C 0.944 0.102 0.577
H 3.639 -1.083 -0.214
H -0.936 2.956 1.600
C -1.530 -1.168 0.650
C -1.069 3.135 0.534
N 1.947 -1.738 1.772
H 0.298 3.555 -1.905
N -2.558 0.694 -0.427
O 2.577 1.443 -0.944
C -0.096 2.264 -0.271
C -0.974 1.949 -3.621
S 2.541 0.920 0.399
C -1.430 0.094 0.097
H 0.887 2.612 0.023
C 0.846 -1.178 1.197
O -0.760 2.855 -4.676
H 4.040 -0.585 1.456
H -2.402 1.346 -1.196
H -2.484 -1.676 0.653
C -1.884 -4.886 2.491
H 1.236 1.750 -3.309
H -2.110 2.952 0.286
C 1.802 -2.902 2.358
C -0.524 -3.070 1.862
H 0.576 -4.579 2.934
C -0.175 0.789 0.113
H 0.258 0.543 -2.454
O -1.751 -3.628 1.852
O 2.704 1.828 1.501
H -3.322 0.058 -0.581
N -1.537 2.547 -2.396
H -2.924 -5.170 2.378
C 3.862 -0.251 0.445
C -0.185 2.583 -1.765
H -0.841 4.184 0.342
H -1.589 1.160 -4.045
C -0.423 -1.797 1.228
H -1.990 3.440 -2.543
H -1.636 -4.811 3.550
H -0.032 3.436 -4.440
H -1.245 -5.633 2.017
C 0.593 -3.625 2.432

COc1ccnc2c(S(C)(=O)=O)c([C@H](C)[C@@H]3C[C@H](O)N3)c(N)cc12, C16H21N3O4S:

Harmonic vibrations (cm^-1): 24, 39, 44, 55, 63, 92, 104, 139, 141, 145, 178, 200, 216, 226, 236, 246, 260, 276, 283, 289, 300, 307, 314, 342, 346, 360, 403, 414, 445, 458, 478, 492, 517, 524, 540, 547, 585, 593, 615, 633, 653, 667, 719, 739, 756, 768, 798, 808, 828, 831, 854, 866, 881, 892, 946, 959, 964, 983, 988, 995, 1012, 1028, 1057, 1078, 1100, 1104, 1109, 1136, 1148, 1152, 1162, 1184, 1184, 1216, 1229, 1240, 1249, 1254, 1292, 1301, 1312, 1322, 1340, 1344, 1355, 1358, 1371, 1382, 1391, 1412, 1420, 1430, 1444, 1450, 1452, 1456, 1479, 1490, 1494, 1500, 1507, 1515, 1516, 1541, 1597, 1642, 1655, 1694, 3031, 3053, 3062, 3077, 3087, 3092, 3104, 3122, 3134, 3147, 3158, 3159, 3166, 3173, 3194, 3230, 3230, 3439, 3508, 3636, 3814
Zero-point energy: 230.3 kcal/mol
Entropy at 298.15 K (vibrations below 60 cm^-1 counted as 60): 653.6 J/(mol K)
Rotational constants (GHz): 0.349, 0.154, 0.116

45
COc1ccnc2c(S(C)(=O)=O)c([C@H](C)[C@@H]3C[C@H](O)N3)c(N)cc12
H 1.374 -4.897 -4.060
C 0.511 -4.529 -0.334
H -0.033 4.601 1.977
H 0.346 0.945 -3.147
H -1.329 1.714 1.429
C 0.225 2.824 0.612
C -0.155 4.278 0.948
N -0.082 -2.986 1.425
H 2.008 -5.393 -2.475
C -0.400 0.423 0.032
C 1.148 -4.980 -3.003
C 0.281 -1.110 -1.741
H -0.113 5.454 -1.471
H 0.284 -5.629 -2.861
H -0.816 -2.372 3.674
N -0.108 1.178 -2.280
C 0.565 -3.514 -1.255
C -0.152 -1.524 3.756
C 0.926 4.693 -0.061
H -1.726 2.862 -1.318
C -0.904 1.807 0.435
H 0.876 -1.805 3.555
H 0.710 -5.557 -0.591
C -2.061 2.303 -0.448
C 0.275 -2.181 -0.841
H 0.127 2.107 -1.950
H 0.532 -1.296 -2.776
C 0.173 -4.197 0.994
H -1.146 4.548 0.587
N 0.911 3.330 -0.617
H -0.235 -1.024 4.721
O -2.075 -0.074 2.806
H 1.871 4.957 0.413
H 1.830 2.935 -0.784
S -0.654 -0.233 2.663
C -0.321 -0.633 0.936
C -0.029 -1.967 0.523
C -0.054 0.166 -1.336
H 0.929 2.427 1.341
H -2.658 1.465 -0.802
O 0.208 0.876 2.987
H 0.115 -4.989 1.731
H -2.712 2.946 0.143
O 0.670 5.711 -0.977
O 0.868 -3.662 -2.560

COc1ccnc2c1[C@H](C(=O)O)[C@@H]2C, C10H11NO3:

Harmonic vibrations (cm^-1): 52, 57, 96, 114, 141, 185, 195, 222, 241, 255, 317, 330, 369, 471, 495, 506, 584, 588, 624, 641, 663, 718, 743, 769, 829, 843, 876, 949, 966, 984, 1055, 1068, 1074, 1101, 1125, 1156, 1168, 1181, 1189, 1220, 1236, 1269, 1297, 1319, 1338, 1392, 1409, 1416, 1420, 1473, 1504, 1506, 1508, 1524, 1525, 1632, 1652, 1810, 3037, 3040, 3077, 3092, 3120, 3124, 3128, 3169, 3181, 3211, 3770
Zero-point energy: 124.9 kcal/mol
Entropy at 298.15 K (vibrations below 60 cm^-1 counted as 60): 467.3 J/(mol K)
Rotational constants (GHz): 0.971, 0.682, 0.441

25
COc1ccnc2c1[C@H](C(=O)O)[C@@H]2C
C 1.083 0.826 2.459
C -0.575 0.146 -2.938
H 1.733 3.457 -0.192
H -0.697 0.103 -4.015
H -0.749 -3.977 1.034
C -0.414 -0.811 1.166
O 1.844 1.298 -0.886
H 1.934 0.488 1.867
N -0.509 -2.025 1.668
C -0.732 -2.682 -0.661
H -0.864 -3.489 -1.367
H -1.174 1.688 0.016
O -0.720 -1.192 -2.475
H 1.213 1.883 2.689
C -0.304 1.059 0.200
H -1.069 0.946 2.299
C -0.668 -2.951 0.699
H 0.413 0.529 -2.688
O 0.900 3.070 0.107
C -0.457 -0.406 -0.163
H 1.083 0.266 3.393
C -0.219 0.581 1.723
H -1.347 0.786 -2.511
C -0.631 -1.367 -1.148
C 0.925 1.775 -0.273